Calculated enthalpies of isomers (gas phase, 298.15 K)

C11H15NO2 (±0.2 kcal/mol):

{"isomer": "COC(=O)[C@H]1CC[C@]2(C#N)CCC[C@@H]12", "enthalpy_above_the_lowest_of_these_kcal_per_mol": 11.0}
{"isomer": "COC(=O)[C@H]1CC[C@@]2(C#N)CCC[C@H]12", "enthalpy_above_the_lowest_of_these_kcal_per_mol": 8.4}
{"isomer": "COC(=O)[C@H]1CC[C@]2(C#N)CCC[C@H]12", "enthalpy_above_the_lowest_of_these_kcal_per_mol": 0.1}
{"isomer": "COC(=O)[C@H]1CC[C@@]2(C#N)CCC[C@@H]12", "enthalpy_above_the_lowest_of_these_kcal_per_mol": 0.0}

C5H6BClO3 (±0.2 kcal/mol):

{"isomer": "C=C/C=C(/B(O)O)C(=O)Cl", "enthalpy_above_the_lowest_of_these_kcal_per_mol": 3.1}
{"isomer": "C=C/C=C(\\B(O)O)C(=O)Cl", "enthalpy_above_the_lowest_of_these_kcal_per_mol": 0.0}

C10H18F3N3 (±0.3 kcal/mol):

{"isomer": "CC(C)[C@]1(N)CN[C@H]2C[C@@H](C(F)(F)F)N[C@@H]21", "enthalpy_above_the_lowest_of_these_kcal_per_mol": 17.0}
{"isomer": "CC(C)[C@]1(N)CN[C@H]2C[C@H](C(F)(F)F)N[C@@H]21", "enthalpy_above_the_lowest_of_these_kcal_per_mol": 15.5}
{"isomer": "CC(C)[C@]1(N)CN[C@H]2C[C@@H](C(F)(F)F)N[C@H]21", "enthalpy_above_the_lowest_of_these_kcal_per_mol": 0.6}
{"isomer": "CC(C)[C@]1(N)CN[C@H]2C[C@H](C(F)(F)F)N[C@H]21", "enthalpy_above_the_lowest_of_these_kcal_per_mol": 0.0}

C20H32N2O2 (±0.3 kcal/mol):

{"isomer": "OCC[C@H]1CCNCC[C@@H]2C[C@H](Oc3cccnc3)CCCC[C@H]12", "enthalpy_above_the_lowest_of_these_kcal_per_mol": 1.8}
{"isomer": "OCC[C@H]1CCNCC[C@H]2C[C@@H](Oc3cccnc3)CCCC[C@@H]12", "enthalpy_above_the_lowest_of_these_kcal_per_mol": 1.3}
{"isomer": "OCC[C@H]1CCNCC[C@@H]2C[C@H](Oc3cccnc3)CCCC[C@@H]12", "enthalpy_above_the_lowest_of_these_kcal_per_mol": 1.1}
{"isomer": "OCC[C@H]1CCNCC[C@@H]2C[C@@H](Oc3cccnc3)CCCC[C@H]12", "enthalpy_above_the_lowest_of_these_kcal_per_mol": 0.0}

C7H14O (±0.18 kcal/mol):

{"isomer": "CC[C@H]1CC[C@H]1CO", "enthalpy_above_the_lowest_of_these_kcal_per_mol": 1.3}
{"isomer": "CC[C@H]1CC[C@@H]1CO", "enthalpy_above_the_lowest_of_these_kcal_per_mol": 0.0}

C9H10ClNO (±0.5 kcal/mol):

{"isomer": "COc1ccc([C@H]2C[N@]2Cl)cc1", "enthalpy_above_the_lowest_of_these_kcal_per_mol": 31.1}
{"isomer": "Clc1ccc(N2CCCO2)cc1", "enthalpy_above_the_lowest_of_these_kcal_per_mol": 17.8}
{"isomer": "CO[C@H]1CN1c1ccc(Cl)cc1", "enthalpy_above_the_lowest_of_these_kcal_per_mol": 12.0}
{"isomer": "CO[C@H]1N[C@@H]1c1ccc(Cl)cc1", "enthalpy_above_the_lowest_of_these_kcal_per_mol": 8.1}
{"isomer": "COc1ccc([C@H]2N[C@@H]2Cl)cc1", "enthalpy_above_the_lowest_of_these_kcal_per_mol": 7.8}
{"isomer": "ClC[C@H]1N[C@@H]1Oc1ccccc1", "enthalpy_above_the_lowest_of_these_kcal_per_mol": 5.6}
{"isomer": "OC[N@]1C[C@H]1c1ccc(Cl)cc1", "enthalpy_above_the_lowest_of_these_kcal_per_mol": 2.7}
{"isomer": "OC[C@H]1N[C@@H]1c1ccc(Cl)cc1", "enthalpy_above_the_lowest_of_these_kcal_per_mol": 0.0}

C14H22N3O4PS (±0.3 kcal/mol):

{"isomer": "CP(C)[C@H]1CS[C@@H]2CCNC[C@]2(O[C@H](C(=O)O)c2ncno2)C1", "enthalpy_above_the_lowest_of_these_kcal_per_mol": 4.7}
{"isomer": "CP(C)[C@H]1CS[C@H]2CCNC[C@]2(O[C@@H](C(=O)O)c2ncno2)C1", "enthalpy_above_the_lowest_of_these_kcal_per_mol": 3.9}
{"isomer": "CP(C)[C@H]1CS[C@H]2CCNC[C@]2(O[C@H](C(=O)O)c2ncno2)C1", "enthalpy_above_the_lowest_of_these_kcal_per_mol": 3.6}
{"isomer": "CP(C)[C@H]1CS[C@@H]2CCNC[C@]2(O[C@@H](C(=O)O)c2ncno2)C1", "enthalpy_above_the_lowest_of_these_kcal_per_mol": 0.0}

C6H5Br (±0.3 kcal/mol):

{"isomer": "CC#C[C@H]1C=C1Br", "enthalpy_above_the_lowest_of_these_kcal_per_mol": 20.5}
{"isomer": "C#CCCC#CBr", "enthalpy_above_the_lowest_of_these_kcal_per_mol": 10.3}
{"isomer": "C#CCC#CCBr", "enthalpy_above_the_lowest_of_these_kcal_per_mol": 5.8}
{"isomer": "C#CCC=C=CBr", "enthalpy_above_the_lowest_of_these_kcal_per_mol": 5.4}
{"isomer": "CC#CC=C=CBr", "enthalpy_above_the_lowest_of_these_kcal_per_mol": 0.0}